Calculated tautomeric equilibria (isolated molecules, 298.15 K, ±1.5 kJ/mol):

tautomer A: tautomer B | ΔH (A to B) (kJ/mol) | ΔG (A to B) (kJ/mol) | B at equilibrium (%)
CC(=C(O)O)[N+](=O)[O-]: CC(C(=O)O)[N+](=O)[O-] | -36.5 | -40.9 | >99
CC(C(=O)O)=[N+]([O-])O: CC(C(=O)O)[N+](=O)[O-] | -17.0 | -21.0 | >99